Reaction enthalpies from bond strengths, calculated (gas phase, 298.15 K, bond dissociation enthalpies in kcal/mol, ±0.5 kcal/mol)

CC(=O)NCC(=O)OCCc1ccccc1 + Cl → CC(=O)NCC(=O)OCCc1ccccc1Cl + [H][H]
Broken: C-H in CC(=O)NCC(=O)OCCc1ccccc1 112.0, Cl-H in Cl 103.0
Formed: C-Cl in CC(=O)NCC(=O)OCCc1ccccc1Cl 96.5, H-H in [H][H] 104.1
ΔH = 215.0 - 200.6 = 14.4 kcal/mol

O=CCC(O)O + OO → O=CC(O)C(O)O + O
Broken: C-H in O=CCC(O)O 94.6, O-O in OO 50.1
Formed: C-O in O=CC(O)C(O)O 90.0, H-O in O 118.6
ΔH = 144.7 - 208.6 = -63.9 kcal/mol

CC(=O)NC=CCC#N + Br → CC(=O)Br + N#CCC=CN
Broken: C-N in CC(=O)NC=CCC#N 82.0, Br-H in Br 87.2
Formed: C-Br in CC(=O)Br 69.3, N-H in N#CCC=CN 88.2
ΔH = 169.2 - 157.5 = 11.7 kcal/mol